Calculated proton affinities of COCCC(O)c1ccccc1 (gas phase, 298.15 K, machine-learned potential, ±2 kJ/mol)

ion formed,atom,proton affinity (kJ/mol)
C[OH+]CCC(O)c1ccccc1,O,889